Reaction enthalpies from bond strengths, calculated (gas phase, 298.15 K, bond dissociation enthalpies in kcal/mol, from a machine-learned potential, ±0.5 kcal/mol)

CC(O)C(=O)OCCO + OO (hydrogen peroxide) -> CC(O)C(=O)OCO + OCO: ΔH -62.0 kcal/mol
  broken: C-C in CC(O)C(=O)OCCO 87.5, O-O in OO (hydrogen peroxide) 50.1
  formed: C-O in CC(O)C(=O)OCO 100.9, C-O in OCO 98.7

CC(O)C(=O)OCO + C (methane) -> CO (methanol) + COC(=O)C(C)O: ΔH 13.8 kcal/mol
  broken: O-C in CC(O)C(=O)OCO 100.9, C-H in C (methane) 104.7
  formed: O-C in CO (methanol) 91.8, C-H in COC(=O)C(C)O 100.0

CCC(O)C(=O)OCF + Br (hydrogen bromide) -> O=C(OCF)C(O)CCBr + [H][H] (hydrogen): ΔH 13.5 kcal/mol
  broken: C-H in CCC(O)C(=O)OCF 101.7, Br-H in Br (hydrogen bromide) 87.2
  formed: C-Br in O=C(OCF)C(O)CCBr 71.3, H-H in [H][H] (hydrogen) 104.1